**Enthalpies of homolysis of CSCN(C=O)CCl, computed (isolated molecules, 298.15 K, from a machine-learned potential, ±0.5 kcal/mol)**

bond,radicals formed,enthalpy of homolysis (kcal/mol)
C-S,[CH3] + O=CN(C[S])CCl,75.5
C-S,C[S] + [CH2]N(C=O)CCl,69.2
C-N,[CH2]SC + O=C[N]CCl,90.9
C-N,CSC[N]CCl + [CH]=O,94.8
C-N,CSC[N]C=O + [CH2]Cl,92.6
C-Cl,[CH2]N(C=O)CSC + [Cl],79.1
C-H,[CH2]SCN(C=O)CCl + [H],94.8
C-H,CS[CH]N(C=O)CCl + [H],94.6
C-H,CSCN([C]=O)CCl + [H],94.8
C-H,CSCN([CH]Cl)C=O + [H],96.9